# Computed conformers (isolated molecules, atoms numbered as in the SMILES, hydrogens last, from a machine-learned potential, ±0.004 eV)

## O=C[C@@H]1CCC=C[C@@H]1C1CC1

conformer: shape | ΔE (eV)
- 1: O1-C2-C3-C4 2°; C7-C8-C9-C10 77° | 0.000
- 2: O1-C2-C3-C4 -139°; C7-C8-C9-C10 80° | 0.028
- 3: O1-C2-C3-C4 -11°; C7-C8-C9-C10 160° | 0.041
- 4: O1-C2-C3-C4 -2°; C7-C8-C9-C10 -38° | 0.044
- 5: O1-C2-C3-C4 144°; C7-C8-C9-C10 -38° | 0.073

## O=C[C@@H]1CCC=C[C@H]1C1CC1

- 1: O1-C2-C3-C4 101°; C7-C8-C9-C10 -80° | 0.000
- 2: O1-C2-C3-C4 -17°; C7-C8-C9-C10 -155° | 0.010
- 3: O1-C2-C3-C4 133°; C7-C8-C9-C10 -83° | 0.019
- 4: O1-C2-C3-C4 133°; C7-C8-C9-C10 -33° | 0.065
- 5: O1-C2-C3-C4 -117°; C7-C8-C9-C10 -36° | 0.069

## C[C@@H](N)C(F)F

- 1: C1-C2-N3-H11 179°; C1-C2-C4-F5 178° | 0.000
- 2: C1-C2-N3-H11 -177°; C1-C2-C4-F5 -178° | 0.091
- 3: C1-C2-N3-H11 57°; C1-C2-C4-F5 172° | 0.117

## Nc1ccc(NC(=O)NB(O)O)cc1

- 1: H15-N1-C2-C3 -26°; C4-C5-N6-C7 81°; C5-N6-C7-O8 174°; N6-C7-N9-B10 -179°; C7-N9-B10-O11 0°; hydrogen bond O11-H···O8 1.84 Å | 0.000
- 2: H15-N1-C2-C3 27°; C4-C5-N6-C7 -16°; C5-N6-C7-O8 2°; N6-C7-N9-B10 -180°; C7-N9-B10-O11 180°; hydrogen bond O12-H···O8 1.85 Å | 0.058
- 3: H15-N1-C2-C3 -158°; C4-C5-N6-C7 78°; C5-N6-C7-O8 177°; N6-C7-N9-B10 -179°; C7-N9-B10-O11 1°; hydrogen bond O11-H···O8 1.84 Å | 0.186
- 4: H15-N1-C2-C3 -29°; C4-C5-N6-C7 176°; C5-N6-C7-O8 1°; N6-C7-N9-B10 0°; C7-N9-B10-O11 179°; hydrogen bond N6-H···O12 1.95 Å | 0.305
- 5: H15-N1-C2-C3 28°; C4-C5-N6-C7 -137°; C5-N6-C7-O8 -3°; N6-C7-N9-B10 32°; C7-N9-B10-O11 176° | 0.337

## CC(=O)C/C=C/C(=O)OCC(C)=O

- 1: C1-C2-C4-C5 -177°; C2-C4-C5-C6 128°; C5-C6-C7-O8 -2°; C6-C7-O9-C10 175°; C7-O9-C10-C11 -71° | 0.000
- 2: C1-C2-C4-C5 85°; C2-C4-C5-C6 -114°; C5-C6-C7-O8 0°; C6-C7-O9-C10 -175°; C7-O9-C10-C11 72° | 0.007
- 3: C1-C2-C4-C5 -176°; C2-C4-C5-C6 126°; C5-C6-C7-O8 -179°; C6-C7-O9-C10 -176°; C7-O9-C10-C11 72° | 0.010
- 4: C1-C2-C4-C5 -83°; C2-C4-C5-C6 -14°; C5-C6-C7-O8 0°; C6-C7-O9-C10 176°; C7-O9-C10-C11 -71° | 0.020
- 5: C1-C2-C4-C5 126°; C2-C4-C5-C6 -127°; C5-C6-C7-O8 1°; C6-C7-O9-C10 175°; C7-O9-C10-C11 -71° | 0.023

## c1cc([C@@H]2CC[C@@H]([C@H]3CO3)C2)ccn1

- 1: C2-C3-C4-C5 66°; C6-C7-C8-C9 -147° | 0.000
- 2: C2-C3-C4-C5 -114°; C6-C7-C8-C9 -21° | 0.007
- 3: C2-C3-C4-C5 59°; C6-C7-C8-C9 94° | 0.007
- 4: C2-C3-C4-C5 56°; C6-C7-C8-C9 -142° | 0.009
- 5: C2-C3-C4-C5 4°; C6-C7-C8-C9 -143° | 0.027